Calculated bonds broken and formed (isolated molecules, 298.15 K, bond dissociation enthalpies in kJ/mol, ±1.8 kJ/mol)

CC(S)Cl + CCl (chloromethane) -> CS (methanethiol) + CC(Cl)Cl: ΔH 1 kJ/mol
  broken: S-C in CC(S)Cl 295, C-Cl in CCl (chloromethane) 350
  formed: S-C in CS (methanethiol) 311, C-Cl in CC(Cl)Cl 333